**Geometry (computed, gas phase, Å, at the energy minimum)**

COC(=O)C[C@H](O)[C@H](O)C1CCC1, C9H16O4:

29
COC(=O)C[C@H](O)[C@H](O)C1CCC1 C9H16O4
C -0.787 -0.910 0.551
H -0.179 -1.508 1.233
H -0.579 0.051 -1.360
C 1.333 1.277 0.323
C 1.365 -0.021 -0.449
C -0.006 -0.630 -0.724
H -4.528 -2.433 2.197
O 0.270 -1.832 -1.429
H 2.094 -1.779 -0.182
C -4.052 -2.449 1.224
O 2.157 -0.940 0.286
H -3.847 -3.470 0.911
C 2.712 1.979 0.341
C 2.241 2.877 -0.825
H -0.584 -2.247 -1.600
H 1.823 0.156 -1.431
H 0.882 1.111 1.301
H 3.577 1.341 0.180
H 2.562 2.492 -1.791
C -2.068 -1.651 0.291
H 0.129 2.244 -1.341
H 0.294 3.202 0.138
H -1.036 0.013 1.073
H 2.855 2.550 1.256
C 0.785 2.471 -0.501
O -2.394 -2.139 -0.769
H -4.679 -1.966 0.480
O -2.826 -1.725 1.387
H 2.485 3.935 -0.773

Rotational constants (GHz): 1.636, 0.363, 0.339

COC(CCC#N)(OC)c1ccc(N)cc1, C12H16N2O2:

32
COC(CCC#N)(OC)c1ccc(N)cc1 C12H16N2O2
C -2.365 -1.574 0.353
C -1.681 -2.681 0.865
C -0.287 -2.647 0.898
H 0.257 -3.495 1.294
H -0.918 2.174 0.357
N 0.343 3.889 3.251
N -2.381 -3.767 1.389
H -3.307 -3.887 1.016
C 0.678 1.767 1.754
H 1.739 1.519 1.733
H -1.868 -4.632 1.388
C 0.407 -1.537 0.431
H -2.211 0.371 -0.516
C -0.272 -0.435 -0.077
O 1.814 0.498 -0.615
H 1.486 -1.529 0.457
C -1.666 -0.470 -0.109
C 0.158 2.007 0.339
O -0.033 1.218 -1.834
H -3.447 -1.581 0.323
C 0.492 2.945 2.600
C 2.656 1.548 -1.064
H 1.149 -0.063 -2.968
C 0.440 0.810 -0.570
H 0.160 0.924 2.211
H -0.498 -0.641 -2.646
H 0.612 2.897 -0.093
H -0.236 0.712 -3.771
C 0.108 0.241 -2.855
H 2.278 1.993 -1.983
H 3.627 1.098 -1.248
H 2.767 2.329 -0.309

Rotational constants (GHz): 0.675, 0.368, 0.287

C=CC[C@H]1C[C@H]1C(N)=O, C7H11NO:

20
C=CC[C@H]1C[C@H]1C(N)=O C7H11NO
H 1.789 1.931 -0.760
H -0.872 0.497 -1.376
H -0.077 -0.346 2.277
C -0.365 -1.486 0.434
N 0.609 -2.350 0.846
H -2.247 0.893 2.082
C -0.318 1.259 -0.830
H 2.727 0.152 -2.118
C 1.138 1.165 -1.171
H 1.043 -0.592 -2.324
H -0.710 2.235 -1.128
H 1.313 -2.035 1.486
C -1.815 0.499 1.175
H -2.508 0.112 0.442
H 0.857 -3.081 0.203
O -1.047 -1.708 -0.550
C -0.534 -0.285 1.299
C 1.667 0.190 -1.911
C -0.552 1.092 0.653
H -0.097 1.857 1.271

Rotational constants (GHz): 1.971, 1.541, 1.080

CC(=O)NCC(=O)/C=C\Cc1ccccc1, C13H15NO2:

31
CC(=O)NCC(=O)/C=C\Cc1ccccc1 C13H15NO2
C -4.318 2.020 -0.334
H 0.467 -3.073 -0.230
C 0.316 -2.027 -0.478
C 2.495 -0.063 0.777
H 1.645 0.604 0.720
H -4.795 3.997 0.273
C -2.771 0.152 -0.221
H -3.322 -0.529 -0.877
C 2.585 -1.127 -0.122
H -1.614 -2.127 0.314
C 4.585 -0.716 1.788
O -5.241 1.320 0.046
H -3.580 3.949 -1.020
H -3.065 -0.112 0.799
C -4.487 3.488 -0.638
C -1.289 -0.097 -0.384
H 3.763 -2.806 -0.749
C 1.483 -1.353 -1.134
C 4.679 -1.778 0.898
O -0.536 0.815 -0.678
C -0.868 -1.491 -0.148
H 5.528 -2.446 0.938
H 5.360 -0.553 2.523
C 3.491 0.142 1.724
H 1.181 -0.406 -1.571
H -5.285 3.599 -1.367
N -3.070 1.522 -0.511
H 1.858 -2.004 -1.926
H -2.293 2.105 -0.773
C 3.682 -1.982 -0.052
H 3.415 0.974 2.410

Rotational constants (GHz): 1.492, 0.181, 0.169